# Enthalpies of homolysis, calculated (isolated molecules, 298.15 K, machine-learned potential, ±1.9 kJ/mol)

## C1CCNCNCC1

bond: radicals formed; enthalpy of homolysis (kJ/mol)
C-H: [CH]1CCNCNCC1 + hydrogen atom ([H]); 406.6
C-H: [CH]1CCCNCNC1 + hydrogen atom ([H]); 395.3
C-H: [CH]1CCCCNCN1 + hydrogen atom ([H]); 384.9
N-H: C1CC[N]CNCC1 + hydrogen atom ([H]); 399.0
C-H: [CH]1NCCCCCN1 + hydrogen atom ([H]); 379.2

## CC(O)(O)CC#N

C-C: methyl radical ([CH3]) + N#CC[C](O)O; 375.5
C-O: C[C](O)CC#N + hydroxyl radical ([OH]); 420.4
C-C: C[C](O)O + [CH2]C#N; 342.9
C-C: [CH2]C(C)(O)O + [C]#N; 510.6
C-H: [CH2]C(O)(O)CC#N + hydrogen atom ([H]); 434.0
O-H: CC([O])(O)CC#N + hydrogen atom ([H]); 455.3
C-H: CC(O)(O)[CH]C#N + hydrogen atom ([H]); 401.1